## Proton affinities, calculated (isolated molecules, 298.15 K, ±0.019 eV)

### CP(C)(=O)CCCO

ion formed: atom; proton affinity (eV)
CP(C)(=[OH+])CCCO: O; 9.944

### CP(C)(=O)CCCl

CP(C)(=[OH+])CCCl: O; 9.592

### CP(C)(=O)CCF

CP(C)(=[OH+])CCF: O; 9.570

### CP(C)(=O)CCN

CP(C)(=O)CC[NH3+]: N; 10.165
CP(C)(=[OH+])CCN: O; 10.133

### CP(C)(=O)CCO

CP(C)(=[OH+])CCO: O; 9.753

### CP(C)(=O)CF

CP(C)(=[OH+])CF: O; 9.220